Enthalpies of isomers of C9H14F2, computed (isolated molecules, 298.15 K, from a machine-learned potential, ±0.2 kcal/mol)

isomer                           relative enthalpy (kcal/mol)
FC(F)[C@@H]1C[C@@H]2CCC[C@H]1C2  1.5
FC(F)[C@@H]1C[C@H]2CCC[C@@H]1C2  0.0